# Calculated reaction energies (isolated molecules, 298.15 K, ±2 kJ/mol)

reaction: type; heat of reaction (kJ/mol)
CC(C=O)OO + hydroxylamine, NO ⇌ CC(C=NO)OO + water, O: oxime formation; -53
CC(C=O)OO + chlorine, ClCl ⇌ CC(Cl)(C=O)OO + hydrogen chloride, Cl: chlorination of a saturated carbon; -128
CC(C=O)OO + methane, C ⇌ ethane, CC + O=CCOO: exchange of groups with methane; 28
CC(C=O)OO + methylamine, CN ⇌ CN=CC(C)OO + water, O: imine formation with methylamine; -28
CC(CC#N)OO + methane, C ⇌ acetonitrile, CC#N + CC(C)OO: exchange of groups with methane; 8
CC(CC#N)OO + dimethyl sulfide, CSC ⇌ CC(O)CC#N + dimethyl sulfoxide, CS(C)=O: oxidation of dimethyl sulfide by the hydroperoxide; -191
CC(CC#N)OO + chlorine, ClCl ⇌ CC(OO)C(Cl)C#N + hydrogen chloride, Cl: chlorination of a saturated carbon; -96
CC(CC#N)OO + methane, C ⇌ ethane, CC + N#CCCOO: exchange of groups with methane; 32
CC(CC(=O)O)OO + methane, C ⇌ propionic acid, CCC(=O)O + CCOO: exchange of groups with methane; 29
CC(CC(=O)O)OO + methanol, CO ⇌ COC(=O)CC(C)OO + water, O: esterification with methanol; -22
CC(CC(=O)O)OO + dimethyl sulfide, CSC ⇌ CC(O)CC(=O)O + dimethyl sulfoxide, CS(C)=O: oxidation of dimethyl sulfide by the hydroperoxide; -194
CC(CC(=O)O)OO + hydrogen, [H][H] ⇌ CC(O)CC(=O)O + water, O: reduction of the hydroperoxide with hydrogen; -322
CC(F)OO ⇌ CC(=O)F + water, O: loss of water from the hydroperoxide; -285
CC(F)OO + hydrogen, [H][H] ⇌ CC(O)F + water, O: reduction of the hydroperoxide with hydrogen; -319
CC(F)OO + methane, C ⇌ ethane, CC + OOCF: exchange of groups with methane; 39
CC(F)OO + dimethyl sulfide, CSC ⇌ CC(O)F + dimethyl sulfoxide, CS(C)=O: oxidation of dimethyl sulfide by the hydroperoxide; -191
CC(N)OO ⇌ acetamide, CC(N)=O + water, O: loss of water from the hydroperoxide; -305
CC(N)OO + dimethyl sulfide, CSC ⇌ CC(N)O + dimethyl sulfoxide, CS(C)=O: oxidation of dimethyl sulfide by the hydroperoxide; -183
CC(N)OO + hydrogen, [H][H] ⇌ CC(N)O + water, O: reduction of the hydroperoxide with hydrogen; -310
CC(N)OO + chlorine, ClCl ⇌ NC(CCl)OO + hydrogen chloride, Cl: chlorination of a saturated carbon; -111
CC(OO)C(C)(C)C + methane, C ⇌ isobutane, CC(C)C + CC(C)OO: exchange of groups with methane; 12
CC(OO)C(C)(C)C + methane, C ⇌ neopentane, CC(C)(C)C + CCOO: exchange of groups with methane; 17
CC(OO)C(C)(C)C + chlorine, ClCl ⇌ CC(C)(C)C(C)(Cl)OO + hydrogen chloride, Cl: chlorination of a saturated carbon; -143
CC(OO)C(C)(C)C ⇌ CC(=O)C(C)(C)C + water, O: loss of water from the hydroperoxide; -261